**Geometry, calculated (isolated molecules, Å, at the energy minimum)**

17
C6H8O3
C -0.444 -0.291 0.068
H 1.193 2.242 2.504
C -1.591 -0.362 -2.156
C 0.747 1.483 1.883
C 0.490 1.789 0.612
H -1.256 0.637 -2.391
O 0.687 -2.135 1.106
C -1.276 -0.940 -1.001
C 0.747 -1.201 0.351
H -1.608 -1.942 -0.764
H -2.194 -0.886 -2.881
O -0.071 0.999 -0.341
O 1.828 -0.887 -0.371
H 2.504 -1.539 -0.144
H -1.017 -0.249 0.999
H 0.720 2.759 0.197
H 0.542 0.522 2.330

Structure: C=CO[C@@H](C=C)C(=O)O

26
C9H16O
H 0.421 -2.749 1.155
C 1.851 -1.582 -1.045
H -0.383 1.252 -2.199
C -0.736 1.753 1.205
H -1.874 1.180 -1.249
H 0.553 -0.581 1.004
C 1.352 1.734 -0.144
C 0.636 -1.041 -1.078
O -1.351 -0.804 0.239
H -0.185 1.468 2.103
C -0.642 -2.891 1.248
C -0.867 1.591 -1.283
H 2.447 -1.567 -0.141
H -0.753 2.842 1.152
H -0.998 -3.803 1.700
H -0.942 2.678 -1.330
H 2.285 -2.052 -1.916
H 1.952 1.433 0.717
H -1.759 1.396 1.303
H 1.856 1.389 -1.046
C -1.549 -2.015 0.813
C -0.004 -0.350 0.089
H 0.045 -1.078 -1.985
H -2.608 -2.211 0.898
C -0.069 1.184 -0.046
H 1.321 2.824 -0.166

Structure: C=CO[C@@H](C=C)C(C)(C)C

19
C7H10O2
H 1.025 -3.605 -0.375
H 0.827 3.295 1.254
C 0.718 2.373 0.706
C -1.998 0.084 -0.066
C -0.840 0.276 -0.999
H 0.938 -2.415 1.043
O 0.667 -0.036 0.908
C 0.543 -0.158 -0.493
C 0.733 -1.593 -0.882
C 0.773 1.230 1.389
H 0.700 -1.774 -1.950
O -0.950 0.692 -2.129
H 1.286 0.465 -0.999
H 0.575 2.433 -0.362
C 0.904 -2.592 -0.021
H -2.925 0.264 -0.601
H -1.909 0.780 0.768
H 0.910 1.207 2.461
H -1.980 -0.924 0.347

Structure: C=CO[C@@H](C=C)C(C)=O

23
C8H14O
C 1.697 -1.480 0.216
O 1.041 -0.296 0.264
C 1.219 -2.680 -0.113
C 0.313 1.542 -1.872
H -0.008 -1.044 2.415
C -1.296 -0.726 0.783
H 1.364 1.519 -1.585
H 0.638 2.184 0.798
H -0.351 -0.904 -1.113
C -1.021 -1.066 2.039
H -2.319 -0.760 0.424
H 1.901 -3.515 -0.112
H -1.613 1.194 -1.008
H -1.036 1.942 1.298
H 2.732 -1.340 0.496
H -1.805 -1.380 2.713
C -0.293 -0.257 -0.229
H 0.186 -2.863 -0.359
H 0.081 2.543 -2.232
C -0.395 2.181 0.451
C -0.568 1.180 -0.684
H 0.173 0.843 -2.698
H -0.641 3.185 0.107

Structure: C=CO[C@@H](C=C)C(C)C